Reaction thermochemistry (calculated, gas phase, 298.15 K, from a machine-learned potential, ±4 kJ/mol)

reaction,type,ΔH (kJ/mol)
C#CCNC(=O)c1cccc(C)c1 + O[N+](=O)[O-] ⇌ C#CCNC(=O)c1cccc(C)c1[N+](=O)[O-] + O,nitration of the aromatic ring with nitric acid,-103.7